Heats of reaction (calculated, gas phase, 298.15 K, from a machine-learned potential, ±3 kJ/mol)

| reaction | ΔH (kJ/mol) |
| --- | --- |
| FC1CC(C(F)(F)F)CO1 + ClCl → FC1CC(Cl)(C(F)(F)F)CO1 + Cl | -102.2 |